Electron affinities of radicals (calculated, isolated molecules, 298.15 K, ±0.5 kcal/mol)

| radical | anion | electron affinity (kcal/mol) |
| --- | --- | --- |
| [CH2]C(=O)c1nc(OC)co1 | [CH2-]C(=O)c1nc(OC)co1 | 51.6 |